**Vibrations (calculated, isolated molecules, harmonic)**

CC(=O)Nc1c[nH]nn1, C4H6N4O

Harmonic vibrations (cm^-1): 34, 82, 99, 167, 354, 359, 370, 492, 583, 584, 629, 683, 728, 798, 808, 971, 988, 1016, 1049, 1060, 1073, 1136, 1250, 1275, 1317, 1356, 1409, 1475, 1484, 1500, 1578, 1635, 1753, 3060, 3140, 3159, 3328, 3651, 3674
Zero-point energy: 300 kJ/mol
Entropy at 298.15 K (vibrations below 60 cm^-1 counted as 60): 378.6 J/(mol K)
Rotational constants (GHz): 5.197, 1.004, 0.846

CC(=O)Nc1cc(C#N)cc(N(C)[C@@H]2CC[C@@H](N)N[C@H]2F)c1, C15H20FN5O

Harmonic vibrations (cm^-1): 14, 27, 30, 48, 53, 67, 83, 90, 113, 122, 134, 153, 179, 194, 243, 268, 295, 299, 304, 320, 344, 350, 380, 402, 417, 433, 464, 478, 483, 517, 533, 540, 566, 593, 603, 617, 626, 648, 677, 702, 727, 782, 813, 827, 841, 850, 903, 908, 934, 946, 950, 976, 994, 1006, 1014, 1019, 1043, 1058, 1071, 1083, 1120, 1147, 1160, 1175, 1179, 1184, 1208, 1234, 1261, 1271, 1281, 1291, 1305, 1332, 1351, 1354, 1368, 1376, 1393, 1400, 1407, 1411, 1423, 1461, 1465, 1479, 1489, 1494, 1496, 1498, 1513, 1514, 1526, 1534, 1576, 1636, 1641, 1655, 1743, 2281, 3002, 3012, 3038, 3057, 3068, 3068, 3082, 3109, 3112, 3135, 3137, 3157, 3158, 3198, 3236, 3294, 3503, 3588, 3598, 3640
Zero-point energy: 915 kJ/mol
Entropy at 298.15 K (vibrations below 60 cm^-1 counted as 60): 643.1 J/(mol K)
Rotational constants (GHz): 0.364, 0.219, 0.152